**Computed proton affinities (gas phase, 298.15 K, machine-learned potential, ±0.5 kcal/mol)**

O=C(O)c1ccnc(O)c1

ion formed	atom	proton affinity (kcal/mol)
O=C(O)c1cc[nH+]c(O)c1	N	214.5
OC(=[OH+])c1ccnc(O)c1	O	189.0
O=C(O)c1ccnc([OH2+])c1	O	173.0

O=C(O)C1COC(=O)C1c1ccco1

ion formed	atom	proton affinity (kcal/mol)
O=C(O)C1COC(=[OH+])C1c1ccco1	O	201.8
O=C1OCC(C(O)=[OH+])C1c1ccco1	O	194.7
O=C(O)C1C[OH+]C(=O)C1c1ccco1	O	184.4
O=C([OH2+])C1COC(=O)C1c1ccco1	O	176.3

OCc1cocc1C(F)(F)F

ion formed	atom	proton affinity (kcal/mol)
[OH2+]Cc1cocc1C(F)(F)F	O	188.4

COCOC(=O)NCBr

ion formed	atom	proton affinity (kcal/mol)
COCOC(=[OH+])NCBr	O	204.5

CC(C)CC=CC(=O)CBr

ion formed	atom	proton affinity (kcal/mol)
CC(C)CC=CC(=[OH+])CBr	O	204.9

C=CC1(S)CC1

ion formed	atom	proton affinity (kcal/mol)
C=CC1([SH2+])CC1	S	191.9

CC(=O)c1cc(N(C)C)no1

ion formed	atom	proton affinity (kcal/mol)
CC(=O)c1cc(N(C)C)[nH+]o1	N	216.6
CC(=O)c1cc([NH+](C)C)no1	N	210.5
CC(=[OH+])c1cc(N(C)C)no1	O	201.2

COCC(=O)OC(C)=O

ion formed	atom	proton affinity (kcal/mol)
COCC(=[OH+])OC(C)=O	O	200.8
COCC(=O)OC(C)=[OH+]	O	196.8
C[OH+]CC(=O)OC(C)=O	O	195.9